Deprotonation enthalpy by substituent (calculated, gas phase, 298.15 K, machine-learned potential, ±1.9 kJ/mol)

substituent,molecule,product,deprotonation enthalpy (kJ/mol)
formyl,O=CCCCCO,O=C[CH-]CCCO,1468
nitro,O=[N+]([O-])CCCCO,O=[N+]([O-])[CH-]CCCO,1480
carboxy,O=C(O)CCCCO,O=C(O)[CH-]CCCO,1494
carbamoyl,NC(=O)CCCCO,NC(=O)[CH-]CCCO,1519
cyano,N#CCCCCO,N#C[CH-]CCCO,1558